Reaction thermochemistry, computed (gas phase, 298.15 K, ±4 kJ/mol):

reaction,type,heat of reaction (kJ/mol),ΔG (kJ/mol)
CSc1cccc(OCCO)c1 + ClCl → CSc1ccc(Cl)c(OCCO)c1 + Cl,chlorination of the aromatic ring,-116.5,-114.1
CSc1cccc(OCCc2ccccc2)c1 + ClCl → ClCSc1cccc(OCCc2ccccc2)c1 + Cl,chlorination of a saturated carbon,-114.6,-110.4